Conformers, calculated (isolated molecules, atoms numbered as in the SMILES, hydrogens last, from a machine-learned potential, ±0.1 kcal/mol)

COCCC(=O)C[Si](C)(C)C

conformer,shape,ΔE (kcal/mol)
1,C1-O2-C3-C4 178°; O2-C3-C4-C5 -65°; C3-C4-C5-O6 -78°; C4-C5-C7-Si8 91°; C5-C7-Si8-C9 -57°,0.00
2,C1-O2-C3-C4 176°; O2-C3-C4-C5 68°; C3-C4-C5-O6 103°; C4-C5-C7-Si8 123°; C5-C7-Si8-C9 -157°,0.70
3,C1-O2-C3-C4 78°; O2-C3-C4-C5 177°; C3-C4-C5-O6 12°; C4-C5-C7-Si8 99°; C5-C7-Si8-C9 68°,1.20
4,C1-O2-C3-C4 -179°; O2-C3-C4-C5 -59°; C3-C4-C5-O6 151°; C4-C5-C7-Si8 -86°; C5-C7-Si8-C9 -53°,1.28

COCCC(=O)Cc1ccc(Cl)cc1

conformer,shape,ΔE (kcal/mol)
1,C1-O2-C3-C4 177°; O2-C3-C4-C5 -62°; C3-C4-C5-O6 -76°; C4-C5-C7-C8 70°; C5-C7-C8-C9 67°,0.00
2,C1-O2-C3-C4 -179°; O2-C3-C4-C5 63°; C3-C4-C5-O6 78°; C4-C5-C7-C8 -64°; C5-C7-C8-C9 110°,0.03
3,C1-O2-C3-C4 180°; O2-C3-C4-C5 67°; C3-C4-C5-O6 91°; C4-C5-C7-C8 -57°; C5-C7-C8-C9 99°,0.27
4,C1-O2-C3-C4 -179°; O2-C3-C4-C5 180°; C3-C4-C5-O6 7°; C4-C5-C7-C8 79°; C5-C7-C8-C9 65°,0.46
5,C1-O2-C3-C4 170°; O2-C3-C4-C5 -60°; C3-C4-C5-O6 124°; C4-C5-C7-C8 91°; C5-C7-C8-C9 -135°,0.62

COCCC(=O)Cc1ccco1

conformer,shape,ΔE (kcal/mol)
1,C1-O2-C3-C4 176°; O2-C3-C4-C5 -62°; C3-C4-C5-O6 -72°; C4-C5-C7-C8 51°; C5-C7-C8-C9 -120°,0.00
2,C1-O2-C3-C4 -175°; O2-C3-C4-C5 65°; C3-C4-C5-O6 52°; C4-C5-C7-C8 -49°; C5-C7-C8-C9 121°,0.12
3,C1-O2-C3-C4 67°; O2-C3-C4-C5 44°; C3-C4-C5-O6 -121°; C4-C5-C7-C8 43°; C5-C7-C8-C9 -120°,0.59
4,C1-O2-C3-C4 -179°; O2-C3-C4-C5 -54°; C3-C4-C5-O6 131°; C4-C5-C7-C8 -48°; C5-C7-C8-C9 125°,0.66

COP(=O)(CC(=O)CC1CC1)OC

conformer,shape,ΔE (kcal/mol)
1,C1-O2-P3-O4 -37°; O2-P3-C5-C6 -179°; P3-C5-C6-O7 -108°; C5-C6-C8-C9 55°; C6-C8-C9-C10 -160°,0.00
2,C1-O2-P3-O4 47°; O2-P3-C5-C6 -34°; P3-C5-C6-O7 91°; C5-C6-C8-C9 164°; C6-C8-C9-C10 -155°,0.28
3,C1-O2-P3-O4 38°; O2-P3-C5-C6 179°; P3-C5-C6-O7 91°; C5-C6-C8-C9 157°; C6-C8-C9-C10 -154°,0.48
4,C1-O2-P3-O4 -47°; O2-P3-C5-C6 37°; P3-C5-C6-O7 -87°; C5-C6-C8-C9 -179°; C6-C8-C9-C10 -156°,0.72

COP(=O)(OC)OCC(=O)Cc1ccccc1

conformer,shape,ΔE (kcal/mol)
1,C1-O2-P3-O4 40°; O2-P3-O5-C6 -71°; O2-P3-O7-C8 137°; P3-O7-C8-C9 -86°; O7-C8-C9-O10 2°,0.00
2,C1-O2-P3-O4 42°; O2-P3-O5-C6 -85°; O2-P3-O7-C8 -64°; P3-O7-C8-C9 -136°; O7-C8-C9-O10 -168°,0.05
3,C1-O2-P3-O4 -21°; O2-P3-O5-C6 -176°; O2-P3-O7-C8 -118°; P3-O7-C8-C9 79°; O7-C8-C9-O10 -9°,0.58
4,C1-O2-P3-O4 -52°; O2-P3-O5-C6 -51°; O2-P3-O7-C8 -142°; P3-O7-C8-C9 71°; O7-C8-C9-O10 30°,1.01
5,C1-O2-P3-O4 -34°; O2-P3-O5-C6 69°; O2-P3-O7-C8 50°; P3-O7-C8-C9 -90°; O7-C8-C9-O10 -7°,1.13

COc1ccc(CC(=O)CC2CC2)cc1

conformer,shape,ΔE (kcal/mol)
1,C1-O2-C3-C4 -179°; C5-C6-C7-C8 112°; C6-C7-C8-O9 110°; C7-C8-C10-C11 128°; C8-C10-C11-C12 -86°,0.00
2,C1-O2-C3-C4 -1°; C5-C6-C7-C8 -118°; C6-C7-C8-O9 -103°; C7-C8-C10-C11 -157°; C8-C10-C11-C12 156°,0.25
3,C1-O2-C3-C4 179°; C5-C6-C7-C8 -63°; C6-C7-C8-O9 105°; C7-C8-C10-C11 157°; C8-C10-C11-C12 -154°,0.25
4,C1-O2-C3-C4 0°; C5-C6-C7-C8 124°; C6-C7-C8-O9 113°; C7-C8-C10-C11 -67°; C8-C10-C11-C12 92°,0.64
5,C1-O2-C3-C4 -180°; C5-C6-C7-C8 115°; C6-C7-C8-O9 118°; C7-C8-C10-C11 -58°; C8-C10-C11-C12 -143°,0.88